Bond strengths (computed, gas phase, 298.15 K, some bonds left out, ±0.7 kcal/mol):

CN(C)c1c(C(=O)n2ccnn2)ccc2c1CCCC2C#N

bond	radicals formed	bond dissociation enthalpy (kcal/mol)
C-H	CN(C)c1c(C(=O)n2[c]cnn2)ccc2c1CCCC2C#N + hydrogen atom ([H])	122.6
C-H	CN(C)c1c(C(=O)n2c[c]nn2)ccc2c1CCCC2C#N + hydrogen atom ([H])	119.9
C-H	CN(C)c1c(C(=O)n2ccnn2)[c]cc2c1CCCC2C#N + hydrogen atom ([H])	113.9
C-H	CN(C)c1c(C(=O)n2ccnn2)c[c]c2c1CCCC2C#N + hydrogen atom ([H])	113.8
C-C	CN(C)c1c(C(=O)n2ccnn2)ccc2c1CCC[CH]2 + [C]#N	104.2
C-C	CN(C)c1[c]ccc2c1CCCC2C#N + O=[C]n1ccnn1	101.3
C-H	CN(C)c1c(C(=O)n2ccnn2)ccc2c1CC[CH]C2C#N + hydrogen atom ([H])	99.3
C-H	CN(C)c1c(C(=O)n2ccnn2)ccc2c1C[CH]CC2C#N + hydrogen atom ([H])	98.1
C-N	CN(C)c1c([C]=O)ccc2c1CCCC2C#N + C1=CN=N[N]1	92.9
C-H	[CH2]N(C)c1c(C(=O)n2ccnn2)ccc2c1CCCC2C#N + hydrogen atom ([H])	90.7
C-N	C[N]C + N#CC1CCCc2[c]c(C(=O)n3ccnn3)ccc21	89.3
C-H	CN(C)c1c(C(=O)n2ccnn2)ccc2c1[CH]CCC2C#N + hydrogen atom ([H])	85.8
C-H	CN(C)c1c(C(=O)n2ccnn2)ccc2c1CCC[C]2C#N + hydrogen atom ([H])	78.6
C-N	methyl radical ([CH3]) + C[N]c1c(C(=O)n2ccnn2)ccc2c1CCCC2C#N	69.6

CN(CS)c1c[nH]c(C(=O)Nc2cc(C(F)F)ccc2C(F)F)c1

bond	radicals formed	bond dissociation enthalpy (kcal/mol)
C-H	CN(CS)c1[c]c(C(=O)Nc2cc(C(F)F)ccc2C(F)F)[nH]c1 + hydrogen atom ([H])	118.8
C-H	CN(CS)c1c[nH]c(C(=O)Nc2cc(C(F)F)[c]cc2C(F)F)c1 + hydrogen atom ([H])	115.4
C-C	CN(CS)c1c[c][nH]c1 + O=[C]Nc1cc(C(F)F)ccc1C(F)F	114.4
C-H	CN(CS)c1[c][nH]c(C(=O)Nc2cc(C(F)F)ccc2C(F)F)c1 + hydrogen atom ([H])	114.3
C-H	CN(CS)c1c[nH]c(C(=O)Nc2cc(C(F)F)c[c]c2C(F)F)c1 + hydrogen atom ([H])	113.3
C-H	CN(CS)c1c[nH]c(C(=O)Nc2[c]c(C(F)F)ccc2C(F)F)c1 + hydrogen atom ([H])	113.3
C-F	CN(CS)c1c[nH]c(C(=O)Nc2cc(C(F)F)ccc2[CH]F)c1 + fluorine atom ([F])	108.0
C-F	CN(CS)c1c[nH]c(C(=O)Nc2cc([CH]F)ccc2C(F)F)c1 + fluorine atom ([F])	107.3
C-C	CN(CS)c1c[nH]c(C(=O)Nc2[c]ccc(C(F)F)c2)c1 + F[CH]F	106.7
C-C	CN(CS)c1c[nH]c(C(=O)Nc2c[c]ccc2C(F)F)c1 + F[CH]F	105.7
C-N	C[N]CS + O=C(Nc1cc(C(F)F)ccc1C(F)F)c1c[c]c[nH]1	100.8
N-H	CN(CS)c1c[nH]c(C(=O)[N]c2cc(C(F)F)ccc2C(F)F)c1 + hydrogen atom ([H])	100.4
C-H	CN(CS)c1c[nH]c(C(=O)Nc2cc(C(F)F)ccc2[C](F)F)c1 + hydrogen atom ([H])	95.4
C-H	CN(CS)c1c[nH]c(C(=O)Nc2cc([C](F)F)ccc2C(F)F)c1 + hydrogen atom ([H])	94.1
C-H	[CH2]N(CS)c1c[nH]c(C(=O)Nc2cc(C(F)F)ccc2C(F)F)c1 + hydrogen atom ([H])	92.5
C-H	CN([CH]S)c1c[nH]c(C(=O)Nc2cc(C(F)F)ccc2C(F)F)c1 + hydrogen atom ([H])	91.3
C-N	CN(CS)c1c[nH]c([C]=O)c1 + [NH]c1cc(C(F)F)ccc1C(F)F	87.3
S-H	CN(C[S])c1c[nH]c(C(=O)Nc2cc(C(F)F)ccc2C(F)F)c1 + hydrogen atom ([H])	87.2
N-H	CN(CS)C1=C[N]C(C(=O)Nc2cc(C(F)F)ccc2C(F)F)=C1 + hydrogen atom ([H])	82.5
C-N	methyl radical ([CH3]) + O=C(Nc1cc(C(F)F)ccc1C(F)F)c1cc([N]CS)c[nH]1	68.7
C-S	[CH2]N(C)c1c[nH]c(C(=O)Nc2cc(C(F)F)ccc2C(F)F)c1 + sulfanyl radical ([SH])	67.2
C-N	C[N]c1c[nH]c(C(=O)Nc2cc(C(F)F)ccc2C(F)F)c1 + [CH2]S	64.5

NNCc1snc2c1COCC2NC(=O)c1nonc1NN

bond	radicals formed	bond dissociation enthalpy (kcal/mol)
N-H	NNCc1snc2c1COCC2[N]C(=O)c1nonc1NN + hydrogen atom ([H])	112.6
C-C	NNCc1snc2c1COCC2N[C]=O + NNc1[c]non1	111.9
C-N	[NH]C1COCc2c1nsc2CNN + NNc1nonc1[C]=O	104.5
C-C	[CH2]NN + NNc1nonc1C(=O)NC1COCc2[c]snc21	101.1
C-H	NNCc1snc2c1CO[CH]C2NC(=O)c1nonc1NN + hydrogen atom ([H])	98.9
C-N	NNCc1snc2c1COCC2NC(=O)c1[c]non1 + [NH]N	96.8
C-N	NNCc1snc2c1COC[CH]2 + [NH]C(=O)c1nonc1NN	91.6
C-H	NNCc1snc2c1[CH]OCC2NC(=O)c1nonc1NN + hydrogen atom ([H])	85.1
C-H	NN[CH]c1snc2c1COCC2NC(=O)c1nonc1NN + hydrogen atom ([H])	83.9
C-H	NNCc1snc2c1COC[C]2NC(=O)c1nonc1NN + hydrogen atom ([H])	83.5
N-H	[NH]Nc1nonc1C(=O)NC1COCc2c1nsc2CNN + hydrogen atom ([H])	83.1
N-H	[NH]NCc1snc2c1COCC2NC(=O)c1nonc1NN + hydrogen atom ([H])	81.8
N-H	N[N]c1nonc1C(=O)NC1COCc2c1nsc2CNN + hydrogen atom ([H])	80.1
N-H	N[N]Cc1snc2c1COCC2NC(=O)c1nonc1NN + hydrogen atom ([H])	79.8
N-N	amino radical ([NH2]) + [NH]Cc1snc2c1COCC2NC(=O)c1nonc1NN	66.2
N-N	[NH]c1nonc1C(=O)NC1COCc2c1nsc2CNN + amino radical ([NH2])	63.2
C-N	[NH]N + [CH2]c1snc2c1COCC2NC(=O)c1nonc1NN	53.7

O=CCC(=O)Nc1cccc(Cl)c1

bond	radicals formed	bond dissociation enthalpy (kcal/mol)
C-H	O=CCC(=O)Nc1cc[c]c(Cl)c1 + hydrogen atom ([H])	115.1
C-H	O=CCC(=O)Nc1[c]c(Cl)ccc1 + hydrogen atom ([H])	114.8
C-H	O=CCC(=O)Nc1[c]ccc(Cl)c1 + hydrogen atom ([H])	113.9
C-H	O=CCC(=O)Nc1c[c]cc(Cl)c1 + hydrogen atom ([H])	112.8
C-N	[NH]C(=O)CC=O + Clc1c[c]ccc1	112.6
N-H	O=CCC(=O)[N]c1cccc(Cl)c1 + hydrogen atom ([H])	99.7
C-Cl	O=CCC(=O)Nc1c[c]ccc1 + chlorine atom ([Cl])	96.7
C-H	O=[C]CC(=O)Nc1cccc(Cl)c1 + hydrogen atom ([H])	90.7
C-H	O=C[CH]C(=O)Nc1cccc(Cl)c1 + hydrogen atom ([H])	89.6
C-N	O=[C]CC=O + [NH]c1cccc(Cl)c1	86.8
C-C	[CH2]C=O + O=[C]Nc1cccc(Cl)c1	81.3
C-C	formyl radical ([CH]=O) + [CH2]C(=O)Nc1cccc(Cl)c1	80.2

CN(C)c1cscc1S

bond	radicals formed	bond dissociation enthalpy (kcal/mol)
C-H	CN(C)c1cs[c]c1S + hydrogen atom ([H])	118.1
C-H	CN(C)c1[c]scc1S + hydrogen atom ([H])	117.6
C-N	C[N]C + Sc1[c]csc1	98.5
C-H	[CH2]N(C)c1cscc1S + hydrogen atom ([H])	93.8
C-S	CN(C)c1[c]csc1 + sulfanyl radical ([SH])	89.8
S-H	CN(C)c1cscc1[S] + hydrogen atom ([H])	78.8
C-N	methyl radical ([CH3]) + C[N]c1cscc1S	66.1

CCC1CCN(C(C)(C)C)C(=O)C1

bond	radicals formed	bond dissociation enthalpy (kcal/mol)
C-H	[CH2]C(C)(C)N1CCC(CC)CC1=O + hydrogen atom ([H])	102.0
C-H	[CH2]CC1CCN(C(C)(C)C)C(=O)C1 + hydrogen atom ([H])	101.2
C-H	CCC1[CH]CN(C(C)(C)C)C(=O)C1 + hydrogen atom ([H])	99.5
C-H	C[CH]C1CCN(C(C)(C)C)C(=O)C1 + hydrogen atom ([H])	99.2
C-H	CC[C]1CCN(C(C)(C)C)C(=O)C1 + hydrogen atom ([H])	96.5
C-H	CCC1[CH]C(=O)N(C(C)(C)C)CC1 + hydrogen atom ([H])	93.6
C-H	CCC1C[CH]N(C(C)(C)C)C(=O)C1 + hydrogen atom ([H])	90.4
C-C	methyl radical ([CH3]) + [CH2]C1CCN(C(C)(C)C)C(=O)C1	89.8
C-C	ethyl radical ([CH2]C) + CC(C)(C)N1CC[CH]CC1=O	87.0
C-N	CCC1CC[N]C(=O)C1 + tert-butyl radical (C[C](C)C)	85.8
C-C	CCC1CCN([C](C)C)C(=O)C1 + methyl radical ([CH3])	81.9